**Electron affinities of radicals, calculated (isolated molecules, 298.15 K, ±0.5 kcal/mol)**

| radical | anion | electron affinity (kcal/mol) |
| --- | --- | --- |
| C=CCOC(=O)[C](N)O | C=CCOC(=O)[C-](N)O | 19.9 |
| C=CCOC(=O)[C](C)N | C=CCOC(=O)[C-](C)N | 22.2 |
| C=CCOC(=O)C(C)[NH] | C=CCOC(=O)C(C)[NH-] | 29.1 |
| C[C](N)C(=O)OCBr | C[C-](N)C(=O)OCBr | 33.5 |
| CC([NH])C(=O)OCBr | CC([NH-])C(=O)OCBr | 36.5 |
| C=CCOC(=O)C([NH])O | C=CCOC(=O)C([NH-])O | 42.1 |
| C=CCOC(=O)C(N)[O] | C=CCOC(=O)C(N)[O-] | 60.4 |